# Reaction thermochemistry, computed (gas phase, 298.15 K, ±3 kJ/mol)

| reaction | type | reaction enthalpy (kJ/mol) | ΔG (kJ/mol) |
| --- | --- | --- | --- |
| C=C(COC=CC1CO1)SC + C=CC=C -> C=C(COC1CC=CCC1C1CO1)SC | Diels-Alder reaction with 1,3-butadiene | -166.0 | -100.9 |